**Geometry and vibrations of COC(=O)c1ccc2cccc(S(=O)(=O)C3CCCCC3)c2c1, C18H20O4S (calculated, gas phase, Å, at the energy minimum)**

43
COC(=O)c1ccc2cccc(S(=O)(=O)C3CCCCC3)c2c1
H 0.76 -4.11 2.73
H -0.25 -2.40 4.23
H 2.82 -4.08 -1.52
H -2.03 2.19 4.45
C -2.26 1.62 -3.22
O 2.15 1.55 -0.16
O 2.40 0.60 -2.43
C 0.18 -2.14 3.27
C 1.28 -2.70 1.19
C 0.73 -3.07 2.44
H -1.79 3.64 -2.59
H 0.21 3.03 -1.23
C -0.59 -0.11 -2.47
H 1.87 -4.71 0.67
O -0.45 1.45 3.33
H 0.37 2.47 -2.89
C -0.44 0.20 3.82
H -3.32 1.82 -3.38
H -0.50 0.78 -0.50
H -0.92 3.37 3.69
C -0.20 2.34 -1.96
C 1.78 -1.02 -0.50
S 1.72 0.63 -1.17
C 2.38 -3.33 -0.88
C 2.33 -1.99 -1.31
C 1.85 -3.68 0.33
C 1.24 -1.34 0.78
C -1.00 2.43 4.22
H -0.02 -0.04 -3.40
H 2.72 -1.70 -2.28
C 0.16 -0.78 2.87
H -0.47 -1.12 -2.09
H -1.76 1.74 -4.18
C -0.02 0.90 -1.47
H -0.43 2.46 5.14
C 0.69 -0.38 1.67
C -2.06 0.19 -2.73
H -2.63 0.04 -1.81
H 0.70 0.66 1.41
C -1.67 2.62 -2.22
O -0.87 -0.09 4.91
H -2.45 -0.52 -3.47
H -2.22 2.55 -1.28

Vibrational wavenumbers, cm⁻¹: 26, 31, 37, 50, 74, 87, 108, 134, 158, 169, 173, 196, 225, 234, 246, 266, 288, 292, 320, 332, 340, 364, 414, 434, 437, 467, 490, 496, 504, 528, 545, 566, 605, 631, 651, 698, 764, 770, 780, 796, 805, 817, 840, 847, 866, 868, 898, 910, 911, 943, 950, 955, 997, 997, 1004, 1019, 1028, 1053, 1070, 1080, 1097, 1122, 1138, 1156, 1159, 1163, 1182, 1186, 1209, 1215, 1225, 1236, 1245, 1290, 1291, 1304, 1309, 1320, 1332, 1359, 1366, 1368, 1376, 1389, 1390, 1395, 1400, 1408, 1469, 1476, 1487, 1490, 1492, 1496, 1496, 1501, 1508, 1514, 1548, 1615, 1640, 1670, 1777, 3020, 3022, 3028, 3037, 3040, 3049, 3066, 3081, 3082, 3086, 3093, 3107, 3149, 3181, 3182, 3184, 3202, 3214, 3216, 3239
Zero-point energy: 9.589 eV
Entropy at 298.15 K (vibrations below 60 cm^-1 counted as 60): 617.5 J/(mol K)
Rotational constants (GHz): 0.289, 0.201, 0.146